## Bonds broken and formed, computed (isolated molecules, 298.15 K, bond dissociation enthalpies in kJ/mol, ±1.9 kJ/mol)

NCC(Br)CF + BrBr → NBr + FCC(Br)CBr; broken N-C in NCC(Br)CF 355.8, Br-Br in BrBr 192.5; formed N-Br in NBr 217.8, C-Br in FCC(Br)CBr 284.3; ΔH 548.3 - 502.1 = 46.2 kJ/mol